Calculated bond lengths and angles (isolated molecules, atoms numbered as in the SMILES, hydrogens last)

**CN[C@@H]1CCCN[C@@H]([C@@H](O)[C@H]2C[C@H]3[C@@H]2CC[C@@H]2CCCC[C@H]23)O1**

bond     length (Å)
C1-N2    1.460
N2-C3    1.433
C3-C4    1.526
C4-C5    1.532
C5-C6    1.530
C6-N7    1.457
N7-C8    1.429
C8-C9    1.531
C9-O10   1.421
C9-C11   1.509
C11-C12  1.545
C12-C13  1.551
C13-C14  1.554
C14-C15  1.515
C15-C16  1.535
C16-C17  1.544
C17-C18  1.527
C18-C19  1.523
C19-C20  1.524
C20-C21  1.524
C21-C22  1.527
C8-O23   1.442
O23-C3   1.444
C14-C11  1.549
C22-C17  1.532
C22-C13  1.527
C1-H24   1.093
C1-H25   1.088
C1-H26   1.087
N2-H27   1.011
C3-H28   1.094
C4-H29   1.090
C4-H30   1.090
C5-H31   1.092
C5-H32   1.092
C6-H33   1.091
C6-H34   1.088
N7-H35   1.010
C8-H36   1.091
C9-H37   1.098
O10-H38  0.964
C11-H39  1.092
C12-H40  1.088
C12-H41  1.090
C13-H42  1.092
C14-H43  1.091
C15-H44  1.093
C15-H45  1.091
C16-H46  1.092
C16-H47  1.093
C17-H48  1.097
C18-H49  1.096
C18-H50  1.093
C19-H51  1.091
C19-H52  1.095
C20-H53  1.095
C20-H54  1.091
C21-H55  1.093
C21-H56  1.095
C22-H57  1.099

angle       value (degrees)
C1-N2-C3    115.2
N2-C3-C4    111.4
N2-C3-O23   109.2
C4-C3-O23   109.8
C3-C4-C5    114.3
C4-C5-C6    114.5
C5-C6-N7    115.5
C6-N7-C8    118.7
N7-C8-C9    113.4
N7-C8-O23   117.1
C9-C8-O23   109.1
C8-C9-O10   107.9
C8-C9-C11   112.5
O10-C9-C11  107.6

**CN[C@@H]1CCCN[C@@H]([C@@H](O)[C@H]2C[C@H]3[C@@H]2CC[C@H]2CCCC[C@H]23)O1**

bond     length (Å)
C1-N2    1.454
N2-C3    1.425
C3-C4    1.539
C4-C5    1.523
C5-C6    1.534
C6-N7    1.461
N7-C8    1.445
C8-C9    1.529
C9-O10   1.420
C9-C11   1.512
C11-C12  1.549
C12-C13  1.550
C13-C14  1.553
C14-C15  1.522
C15-C16  1.524
C16-C17  1.533
C17-C18  1.526
C18-C19  1.531
C19-C20  1.539
C20-C21  1.523
C21-C22  1.530
C8-O23   1.411
O23-C3   1.447
C14-C11  1.553
C22-C17  1.558
C22-C13  1.520
C1-H24   1.090
C1-H25   1.095
C1-H26   1.088
N2-H27   1.012
C3-H28   1.091
C4-H29   1.090
C4-H30   1.090
C5-H31   1.089
C5-H32   1.091
C6-H33   1.090
C6-H34   1.096
N7-H35   1.010
C8-H36   1.098
C9-H37   1.098
O10-H38  0.962
C11-H39  1.093
C12-H40  1.089
C12-H41  1.088
C13-H42  1.090
C14-H43  1.090
C15-H44  1.094
C15-H45  1.094
C16-H46  1.092
C16-H47  1.094
C17-H48  1.095
C18-H49  1.093
C18-H50  1.092
C19-H51  1.091
C19-H52  1.091
C20-H53  1.093
C20-H54  1.090
C21-H55  1.092
C21-H56  1.094
C22-H57  1.096

angle       value (degrees)
C1-N2-C3    114.7
N2-C3-C4    110.8
N2-C3-O23   114.8
C4-C3-O23   111.9
C3-C4-C5    112.9
C4-C5-C6    111.4
C5-C6-N7    111.1
C6-N7-C8    117.3
N7-C8-C9    117.0
N7-C8-O23   110.6
C9-C8-O23   104.3
C8-C9-O10   109.0
C8-C9-C11   112.6
O10-C9-C11  108.5

**CN[C@@H]1CCCN[C@H]1B(O)O/C=N/O**

bond     length (Å)
C1-N2    1.456
N2-C3    1.455
C3-C4    1.528
C4-C5    1.524
C5-C6    1.522
C6-N7    1.463
N7-C8    1.477
C8-B9    1.584
B9-O10   1.353
B9-O11   1.376
O11-C12  1.354
C12=N13  1.268
N13-O14  1.406
C8-C3    1.535
C1-H15   1.088
C1-H16   1.088
C1-H17   1.099
N2-H18   1.011
C3-H19   1.107
C4-H20   1.090
C4-H21   1.094
C5-H22   1.094
C5-H23   1.091
C6-H24   1.090
C6-H25   1.093
N7-H26   1.016
C8-H27   1.100
O10-H28  0.969
C12-H29  1.083
O14-H30  0.959

angle       value (degrees)
C1-N2-C3    113.8
N2-C3-C4    110.1
N2-C3-C8    109.5
C4-C3-C8    109.4
C3-C4-C5    112.2
C4-C5-C6    110.7
C5-C6-N7    112.2
C6-N7-C8    112.1
N7-C8-B9    106.1
N7-C8-C3    113.4
B9-C8-C3    118.6
C8-B9-O10   119.1
C8-B9-O11   121.1
O10-B9-O11  119.8

**CN[C@@H]1CCCO[C@@H]1CC(C)=O**

bond     length (Å)
C1-N2    1.452
N2-C3    1.462
C3-C4    1.530
C4-C5    1.524
C5-C6    1.517
C6-O7    1.422
O7-C8    1.424
C8-C9    1.513
C9-C10   1.511
C10-C11  1.507
C10=O12  1.212
C8-C3    1.534
C1-H13   1.099
C1-H14   1.089
C1-H15   1.089
N2-H16   1.012
C3-H17   1.091
C4-H18   1.089
C4-H19   1.094
C5-H20   1.091
C5-H21   1.091
C6-H22   1.088
C6-H23   1.098
C8-H24   1.097
C9-H25   1.092
C9-H26   1.094
C11-H27  1.090
C11-H28  1.091
C11-H29  1.085

angle       value (degrees)
C1-N2-C3    114.9
N2-C3-C4    110.2
N2-C3-C8    112.7
C4-C3-C8    107.8
C3-C4-C5    110.0
C4-C5-C6    109.8
C5-C6-O7    111.5
C6-O7-C8    111.6
O7-C8-C9    105.7
O7-C8-C3    109.6
C9-C8-C3    115.0
C8-C9-C10   114.3
C9-C10-C11  116.0
C9-C10-O12  122.2

**CN[C@@H]1CCCO[C@H]1O**

bond    length (Å)
C1-N2   1.459
N2-C3   1.454
C3-C4   1.525
C4-C5   1.522
C5-C6   1.516
C6-O7   1.418
O7-C8   1.414
C8-O9   1.390
C8-C3   1.522
C1-H10  1.085
C1-H11  1.088
C1-H12  1.097
N2-H13  1.011
C3-H14  1.100
C4-H15  1.092
C4-H16  1.094
C5-H17  1.091
C5-H18  1.091
C6-H19  1.087
C6-H20  1.098
C8-H21  1.101
O9-H22  0.960

angle     value (degrees)
C1-N2-C3  114.7
N2-C3-C4  109.3
N2-C3-C8  110.8
C4-C3-C8  108.2
C3-C4-C5  111.7
C4-C5-C6  109.6
C5-C6-O7  110.5
C6-O7-C8  111.8
O7-C8-O9  107.1
O7-C8-C3  111.4
O9-C8-C3  109.6

**CN[C@@H]1CCCS1**

bond    length (Å)
C1-N2   1.455
N2-C3   1.432
C3-C4   1.522
C4-C5   1.518
C5-C6   1.523
C6-S7   1.820
S7-C3   1.871
C1-H8   1.096
C1-H9   1.089
C1-H10  1.087
N2-H11  1.013
C3-H12  1.090
C4-H13  1.089
C4-H14  1.094
C5-H15  1.090
C5-H16  1.091
C6-H17  1.087
C6-H18  1.089

angle     value (degrees)
C1-N2-C3  113.5
N2-C3-C4  112.0
N2-C3-S7  114.9
C4-C3-S7  105.0
C3-C4-C5  108.1
C4-C5-C6  105.9
C5-C6-S7  105.5
C6-S7-C3  94.0